# Conformers (calculated, isolated molecules, atoms numbered as in the SMILES, hydrogens last, machine-learned potential, ±0.004 eV)

## COc1ccc(CC(=O)CCN)cc1

conformer: shape, relative energy (eV)
1: C1-O2-C3-C4 -179°; C5-C6-C7-C8 -73°; C6-C7-C8-O9 133°; C7-C8-C10-C11 -169°; C8-C10-C11-N12 64°, 0.000
2: C1-O2-C3-C4 179°; C5-C6-C7-C8 -116°; C6-C7-C8-O9 -101°; C7-C8-C10-C11 -172°; C8-C10-C11-N12 65°, 0.003
3: C1-O2-C3-C4 -180°; C5-C6-C7-C8 -114°; C6-C7-C8-O9 -101°; C7-C8-C10-C11 -161°; C8-C10-C11-N12 63°, 0.012
4: C1-O2-C3-C4 -1°; C5-C6-C7-C8 -118°; C6-C7-C8-O9 -101°; C7-C8-C10-C11 -163°; C8-C10-C11-N12 63°, 0.014
5: C1-O2-C3-C4 -180°; C5-C6-C7-C8 -115°; C6-C7-C8-O9 -101°; C7-C8-C10-C11 -172°; C8-C10-C11-N12 -67°, 0.030

## CP(C)/C=N/Cc1ccc(N)cc1

1: C1-P2-C4-N5 -23°; C4-N5-C6-C7 -120°; N5-C6-C7-C8 125°; C9-C10-N11-H25 27°, 0.000
2: C1-P2-C4-N5 -125°; C4-N5-C6-C7 -119°; N5-C6-C7-C8 -69°; C9-C10-N11-H25 27°, 0.000
3: C1-P2-C4-N5 24°; C4-N5-C6-C7 123°; N5-C6-C7-C8 55°; C9-C10-N11-H25 -156°, 0.001
4: C1-P2-C4-N5 -125°; C4-N5-C6-C7 -121°; N5-C6-C7-C8 -150°; C9-C10-N11-H25 155°, 0.017

## COc1cc([C@H](Cl)C[C@@H](O)c2nn[nH]c2C=O)nnn1

1: C1-O2-C3-C4 -180°; C4-C5-C6-Cl7 11°; C5-C6-C8-C9 -85°; C6-C8-C9-O10 77°; C8-C9-O10-H29 -56°; hydrogen bond O10-H···N18 1.87 Å, 0.000
2: C1-O2-C3-C4 -180°; C4-C5-C6-Cl7 27°; C5-C6-C8-C9 -63°; C6-C8-C9-O10 177°; C8-C9-O10-H29 76°, 0.018
3: C1-O2-C3-C4 180°; C4-C5-C6-Cl7 -98°; C5-C6-C8-C9 -58°; C6-C8-C9-O10 175°; C8-C9-O10-H29 -62°, 0.058
4: C1-O2-C3-C4 -179°; C4-C5-C6-Cl7 -103°; C5-C6-C8-C9 -71°; C6-C8-C9-O10 -57°; C8-C9-O10-H29 130°; hydrogen bond O10-H···N12 2.08 Å, 0.092
5: C1-O2-C3-C4 -173°; C4-C5-C6-Cl7 -109°; C5-C6-C8-C9 -61°; C6-C8-C9-O10 -41°; C8-C9-O10-H29 -75°, 0.115

## CC(C)(C)[C@H]1CC[C@H]1[N+](=O)[O-]

1: C1-C2-C5-C6 -177°; C7-C8-N9-O10 -163°, 0.000
2: C1-C2-C5-C6 72°; C7-C8-N9-O10 15°, 0.049